# Isomers (calculated, isolated molecules, 298.15 K)

## C7H11F3OS (±0.2 kcal/mol)

| isomer | enthalpy above the lowest of these (kcal/mol) |
| --- | --- |
| FC(F)(F)O[C@H]1CCCC[C@@H]1S | 0.0 |
| FC(F)(F)O[C@H]1CCCC[C@H]1S | 0.3 |

## C4H3FN2S (±0.4 kcal/mol)

| isomer | enthalpy above the lowest of these (kcal/mol) |
| --- | --- |
| Fc1ccnc(S)n1 | 0.0 |
| Fc1ncc(S)cn1 | 3.8 |
| Fc1cnc(S)cn1 | 8.5 |
| Fc1cnnc(S)c1 | 29.9 |

## C7H12O2 (±0.19 kcal/mol)

| isomer | enthalpy above the lowest of these (kcal/mol) |
| --- | --- |
| CC(=O)/C=C(/C)CCO | 0.0 |
| CC(=O)/C=C(\C)CCO | 2.5 |

## C4H7FO2 (±0.3 kcal/mol)

| isomer | enthalpy above the lowest of these (kcal/mol) |
| --- | --- |
| C[C@H](CF)C(=O)O | 0.0 |
| CCC(=O)OCF | 5.6 |
| O=C[C@H](O)CCF | 22.8 |

## C6H12O2S (±0.19 kcal/mol)

| isomer | enthalpy above the lowest of these (kcal/mol) |
| --- | --- |
| C=C[C@H](O)[C@@H](O)CSC | 0.0 |
| C=C[C@H](O)[C@H](O)CSC | 0.0 |

## C9H15NO2 (±0.2 kcal/mol)

| isomer | enthalpy above the lowest of these (kcal/mol) |
| --- | --- |
| C=C[C@H](CN)C[C@@H](C=C)C(=O)O | 0.0 |
| C=C[C@H](CN)C[C@H](C=C)C(=O)O | 0.1 |

## C7H15N3O2 (±0.2 kcal/mol)

| isomer | enthalpy above the lowest of these (kcal/mol) |
| --- | --- |
| CN(C)[C@]1(N)NCC[C@@H]1C(=O)O | 0.0 |
| CN(C)[C@]1(N)NCC[C@H]1C(=O)O | 1.2 |

## C9H11N3O2 (±0.6 kcal/mol)

| isomer | enthalpy above the lowest of these (kcal/mol) |
| --- | --- |
| CC(=O)Nc1cccc(NC(C)=O)n1 | 0.0 |
| CC(=O)Nc1ccc(NC(C)=O)nc1 | 7.0 |